Bond dissociation enthalpies, calculated (gas phase, 298.15 K, ±2 kJ/mol)

**CN(C)C(=O)CN**

bond: radicals formed, bond dissociation enthalpy (kJ/mol)
N-H: CN(C)C(=O)C[NH] + [H] (hydrogen atom), 417
C-H: [CH2]N(C)C(=O)CN + [H] (hydrogen atom), 385
C-N: C[N]C + NC[C]=O, 376
C-N: [CH3] (methyl radical) + C[N]C(=O)CN, 369
C-N: [CH2]C(=O)N(C)C + [NH2] (amino radical), 348
C-H: CN(C)C(=O)[CH]N + [H] (hydrogen atom), 341
C-C: CN(C)[C]=O + [CH2]N, 328

**CN(C)C(=O)COc1ccccc1**

C-H: CN(C)C(=O)COc1[c]cccc1 + [H] (hydrogen atom), 477
C-H: CN(C)C(=O)COc1cc[c]cc1 + [H] (hydrogen atom), 475
C-H: CN(C)C(=O)COc1c[c]ccc1 + [H] (hydrogen atom), 471
C-O: CN(C)C(=O)C[O] + [c]1ccccc1 (phenyl radical), 427
C-H: [CH2]N(C)C(=O)COc1ccccc1 + [H] (hydrogen atom), 390
C-H: CN(C)C(=O)[CH]Oc1ccccc1 + [H] (hydrogen atom), 389
C-N: C[N]C + O=[C]COc1ccccc1, 385
C-N: [CH3] (methyl radical) + C[N]C(=O)COc1ccccc1, 373
C-C: CN(C)[C]=O + [CH2]Oc1ccccc1, 342
C-O: [CH2]C(=O)N(C)C + [O]c1ccccc1 (phenoxy radical), 262